# Conformers (computed, gas phase, atoms numbered as in the SMILES, hydrogens last, ±0.1 kcal/mol)

## C#CN1CC[C@H](O)C1

| conformer | shape | ΔE (kcal/mol) |
| --- | --- | --- |
| 1 | C5-C6-O7-H15 -68° | 0.00 |
| 2 | C5-C6-O7-H15 63° | 1.59 |
| 3 | C5-C6-O7-H15 -61° | 1.92 |
| 4 | C5-C6-O7-H15 -57° | 2.04 |

## C#CN1CC[C@H](S)C1

| conformer | shape | ΔE (kcal/mol) |
| --- | --- | --- |
| 1 | C5-C6-S7-H15 -70° | 0.00 |
| 2 | C5-C6-S7-H15 -59° | 0.31 |
| 3 | C5-C6-S7-H15 -72° | 0.37 |
| 4 | C5-C6-S7-H15 61° | 0.61 |
| 5 | C5-C6-S7-H15 72° | 0.74 |